Calculated reaction thermochemistry (isolated molecules, 298.15 K, ±0.6 kcal/mol):

{"reaction": "COC1CC(F)CO1 + ClCl ⇌ COC1CC(F)C(Cl)O1 + Cl", "reaction_enthalpy_kcal_per_mol": -32.1, "delta_g_kcal_per_mol": -31.4}
{"reaction": "COC1CC(F)CO1 + ClCl ⇌ COC1(Cl)CC(F)CO1 + Cl", "reaction_enthalpy_kcal_per_mol": -32.9, "delta_g_kcal_per_mol": -32.1}
{"reaction": "Cc1ncc(Br)nn1 + ClCl ⇌ Cc1nnc(Br)c(Cl)n1 + Cl", "reaction_enthalpy_kcal_per_mol": -28.7, "delta_g_kcal_per_mol": -28.1}
{"reaction": "Cc1ncc(Br)nn1 + ClCl ⇌ ClCc1ncc(Br)nn1 + Cl", "reaction_enthalpy_kcal_per_mol": -24.0, "delta_g_kcal_per_mol": -23.3}
{"reaction": "Cc1ncc(Br)nn1 + Cl ⇌ Cc1ncc(Cl)nn1 + Br", "reaction_enthalpy_kcal_per_mol": 0.7, "delta_g_kcal_per_mol": 0.7}
{"reaction": "Cc1ncc(Br)nn1 + O[N+](=O)[O-] ⇌ Cc1nnc(Br)c([N+](=O)[O-])n1 + O", "reaction_enthalpy_kcal_per_mol": -20.5, "delta_g_kcal_per_mol": -19.5}
{"reaction": "C=CC(O)C(O)CSC + C ⇌ C=CC(O)C(C)O + CSC", "reaction_enthalpy_kcal_per_mol": 4.1, "delta_g_kcal_per_mol": 2.1}
{"reaction": "C=CC(O)C(O)CSC + ClCl ⇌ C=CC(O)C(O)C(Cl)SC + Cl", "reaction_enthalpy_kcal_per_mol": -27.1, "delta_g_kcal_per_mol": -26.4}
{"reaction": "C=CC(O)C(O)CSC ⇌ C=CC(O)C(=O)CSC + [H][H]", "reaction_enthalpy_kcal_per_mol": 16.0, "delta_g_kcal_per_mol": 7.1}
{"reaction": "C=CC(O)C(O)CSC + O ⇌ CSCC(O)C(O)CCO", "reaction_enthalpy_kcal_per_mol": -11.5, "delta_g_kcal_per_mol": 0.5}
{"reaction": "CNc1cn[nH]c1C + ClCl ⇌ CNc1c(Cl)n[nH]c1C + Cl", "reaction_enthalpy_kcal_per_mol": -29.4, "delta_g_kcal_per_mol": -28.9}
{"reaction": "CNc1cn[nH]c1C + ClCl ⇌ Cc1[nH]ncc1NCCl + Cl", "reaction_enthalpy_kcal_per_mol": -33.7, "delta_g_kcal_per_mol": -32.9}
{"reaction": "CNc1cn[nH]c1C + ClCl ⇌ CNc1cn[nH]c1CCl + Cl", "reaction_enthalpy_kcal_per_mol": -27.5, "delta_g_kcal_per_mol": -26.7}
{"reaction": "CNc1cn[nH]c1C + O[N+](=O)[O-] ⇌ CNc1c([N+](=O)[O-])n[nH]c1C + O", "reaction_enthalpy_kcal_per_mol": -29.8, "delta_g_kcal_per_mol": -27.8}
{"reaction": "CC(=O)OC=CBr + O ⇌ CC(=O)OCC(O)Br", "reaction_enthalpy_kcal_per_mol": -15.9, "delta_g_kcal_per_mol": -4.0}
{"reaction": "CC(=O)OC=CBr + [H][H] ⇌ CC(=O)OCCBr", "reaction_enthalpy_kcal_per_mol": -31.4, "delta_g_kcal_per_mol": -22.8}
{"reaction": "CC(=O)OC=CBr + C=CC=C ⇌ CC(=O)OC1CC=CCC1Br", "reaction_enthalpy_kcal_per_mol": -45.6, "delta_g_kcal_per_mol": -30.4}
{"reaction": "CC(=O)OC=CBr + Br ⇌ CC(=O)OC(Br)CBr", "reaction_enthalpy_kcal_per_mol": -18.8, "delta_g_kcal_per_mol": -7.9}
{"reaction": "CCOCC + ClCl ⇌ CCOCCCl + Cl", "reaction_enthalpy_kcal_per_mol": -27.6, "delta_g_kcal_per_mol": -27.8}
{"reaction": "CCOCC + C ⇌ CC + CCOC", "reaction_enthalpy_kcal_per_mol": 5.8, "delta_g_kcal_per_mol": 4.7}
{"reaction": "CCOCC + ClCl ⇌ CCOC(C)Cl + Cl", "reaction_enthalpy_kcal_per_mol": -35.1, "delta_g_kcal_per_mol": -34.8}
{"reaction": "C=CC(F)S(C)=O + Br ⇌ CC(Br)C(F)S(C)=O", "reaction_enthalpy_kcal_per_mol": -18.1, "delta_g_kcal_per_mol": -7.5}
{"reaction": "C=CC(F)S(C)=O + O ⇌ CC(O)C(F)S(C)=O", "reaction_enthalpy_kcal_per_mol": -14.2, "delta_g_kcal_per_mol": -2.3}
{"reaction": "C=CC(F)S(C)=O + C=CC=C ⇌ CS(=O)C(F)C1CC=CCC1", "reaction_enthalpy_kcal_per_mol": -40.5, "delta_g_kcal_per_mol": -25.7}
{"reaction": "C=CC(F)S(C)=O + C ⇌ C=CC + CS(=O)CF", "reaction_enthalpy_kcal_per_mol": 6.6, "delta_g_kcal_per_mol": 4.4}
{"reaction": "O=C(O)CC(O)CO ⇌ O=C(O)CC=CO + O", "reaction_enthalpy_kcal_per_mol": 8.6, "delta_g_kcal_per_mol": -2.5}
{"reaction": "O=C(O)CC(O)CO + ClCl ⇌ O=C(O)CC(O)C(O)Cl + Cl", "reaction_enthalpy_kcal_per_mol": -32.0, "delta_g_kcal_per_mol": -31.6}
{"reaction": "O=C(O)CC(O)CO ⇌ O=C(O)CC(=O)CO + [H][H]", "reaction_enthalpy_kcal_per_mol": 18.9, "delta_g_kcal_per_mol": 10.0}
{"reaction": "O=C(O)CC(O)CO + CN ⇌ CNC(=O)CC(O)CO + O", "reaction_enthalpy_kcal_per_mol": -8.1, "delta_g_kcal_per_mol": -7.4}
{"reaction": "O=P(O)(O)OCF + ClCl ⇌ O=P(O)(O)OC(F)Cl + Cl", "reaction_enthalpy_kcal_per_mol": -28.4, "delta_g_kcal_per_mol": -28.0}
{"reaction": "O=P(O)(O)OCF + O ⇌ O=P(O)(O)O + OCF", "reaction_enthalpy_kcal_per_mol": -1.1, "delta_g_kcal_per_mol": -1.5}
{"reaction": "CC1NC(=O)NC1=O + ClCl ⇌ O=C1NC(=O)C(CCl)N1 + Cl", "reaction_enthalpy_kcal_per_mol": -27.1, "delta_g_kcal_per_mol": -26.8}
{"reaction": "CC1NC(=O)NC1=O + ClCl ⇌ CC1(Cl)NC(=O)NC1=O + Cl", "reaction_enthalpy_kcal_per_mol": -29.3, "delta_g_kcal_per_mol": -28.3}
{"reaction": "COc1cnncn1 + ClCl ⇌ ClCOc1cnncn1 + Cl", "reaction_enthalpy_kcal_per_mol": -27.7, "delta_g_kcal_per_mol": -27.2}
{"reaction": "COc1cnncn1 + ClCl ⇌ COc1ncnnc1Cl + Cl", "reaction_enthalpy_kcal_per_mol": -27.5, "delta_g_kcal_per_mol": -27.0}
{"reaction": "COc1cnncn1 + O[N+](=O)[O-] ⇌ COc1cnnc([N+](=O)[O-])n1 + O", "reaction_enthalpy_kcal_per_mol": -22.2, "delta_g_kcal_per_mol": -21.0}
{"reaction": "COc1cnncn1 + ClCl ⇌ COc1cnnc(Cl)n1 + Cl", "reaction_enthalpy_kcal_per_mol": -28.8, "delta_g_kcal_per_mol": -28.3}
{"reaction": "C#CC1(F)CCNC1 + [H][H] ⇌ C=CC1(F)CCNC1", "reaction_enthalpy_kcal_per_mol": -43.5, "delta_g_kcal_per_mol": -34.4}
{"reaction": "C#CC1(F)CCNC1 + C ⇌ C#C + CC1(F)CCNC1", "reaction_enthalpy_kcal_per_mol": 2.8, "delta_g_kcal_per_mol": 2.8}
{"reaction": "C#CC1(F)CCNC1 + ClCl ⇌ C#CC1(F)CNC(Cl)C1 + Cl", "reaction_enthalpy_kcal_per_mol": -33.9, "delta_g_kcal_per_mol": -33.1}
{"reaction": "C#CC1(F)CCNC1 + ClCl ⇌ C#CC1(F)CNCC1Cl + Cl", "reaction_enthalpy_kcal_per_mol": -26.1, "delta_g_kcal_per_mol": -25.6}